# Heats of reaction (calculated, gas phase, 298.15 K, ±0.6 kcal/mol)

{"reaction": "N#CCNS(=O)(=O)CF + water, O = NC(=O)CNS(=O)(=O)CF", "type": "addition of water to the C≡N bond", "heat_of_reaction_kcal_per_mol": -23.3, "delta_g_kcal_per_mol": -11.8, "log10_k": 8.6}
{"reaction": "NC(CO)CS + chlorine, ClCl = NC(Cl)(CO)CS + hydrogen chloride, Cl", "type": "chlorination of a saturated carbon", "heat_of_reaction_kcal_per_mol": -37.3, "delta_g_kcal_per_mol": -36.0, "log10_k": 26.4}